# Calculated conformers of CCCC#CC(=O)OC (isolated molecules, atoms numbered as in the SMILES, hydrogens last, from a machine-learned potential, ±0.4 kJ/mol)

conformer: shape | ΔE (kJ/mol)
1: C1-C2-C3-C4 63°; C5-C6-O8-C9 -180° | 0.0
2: C1-C2-C3-C4 -63°; C5-C6-O8-C9 -180° | 0.1
3: C1-C2-C3-C4 64°; C5-C6-O8-C9 180° | 0.6
4: C1-C2-C3-C4 -180°; C5-C6-O8-C9 -180° | 0.7
5: C1-C2-C3-C4 -180°; C5-C6-O8-C9 -180° | 0.8